# Conformers of CC(C)c1cc(F)nc(CN)n1 (calculated, gas phase, atoms numbered as in the SMILES, hydrogens last, ±0.1 kcal/mol)

conformer: shape | energy above the lowest (kcal/mol)
1: C1-C2-C4-C5 -118°; N8-C9-C10-N11 -33°; C9-C10-N11-H23 -65° | 0.00
2: C1-C2-C4-C5 121°; N8-C9-C10-N11 -156°; C9-C10-N11-H23 67° | 0.09
3: C1-C2-C4-C5 120°; N8-C9-C10-N11 37°; C9-C10-N11-H23 -51° | 0.72
4: C1-C2-C4-C5 -63°; N8-C9-C10-N11 32°; C9-C10-N11-H23 65° | 0.94
5: C1-C2-C4-C5 -63°; N8-C9-C10-N11 149°; C9-C10-N11-H23 -66° | 1.07